# Computed enthalpies of homolysis (isolated molecules, 298.15 K, some bonds left out, machine-learned potential, ±0.02 eV)

## CS(=O)C=CC=N

bond	radicals formed	enthalpy of homolysis (eV)
C-S	[CH3] (methyl radical) + N=CC=C[S]=O	2.169
C-S	C[S]=O + [CH]=CC=N	2.777
C-C	[CH]=CS(C)=O + [CH]=N	4.414
C-H	[CH2]S(=O)C=CC=N + [H] (hydrogen atom)	4.436
C-H	CS(=O)[C]=CC=N + [H] (hydrogen atom)	4.729
C-H	CS(=O)C=[C]C=N + [H] (hydrogen atom)	4.603
C-H	CS(=O)C=C[C]=N + [H] (hydrogen atom)	4.201
N-H	CS(=O)C=CC=[N] + [H] (hydrogen atom)	3.961

## O=CC=CC(O)F

bond	radicals formed	enthalpy of homolysis (eV)
C-C	[CH]=O (formyl radical) + [CH]=CC(O)F	4.177
C-C	[CH]=CC=O + O[CH]F	4.386
C-O	O=CC=C[CH]F + [OH] (hydroxyl radical)	3.650
C-F	O=CC=C[CH]O + [F] (fluorine atom)	3.815
C-H	O=[C]C=CC(O)F + [H] (hydrogen atom)	3.943
C-H	O=C[C]=CC(O)F + [H] (hydrogen atom)	4.794
C-H	O=CC=[C]C(O)F + [H] (hydrogen atom)	4.779
O-H	[O]C(F)C=CC=O + [H] (hydrogen atom)	4.617

## O=[N+]([O-])COCOCS

bond	radicals formed	enthalpy of homolysis (eV)
C-O	[CH2][N+](=O)[O-] + [O]COCS	3.697
C-O	[O]C[N+](=O)[O-] + [CH2]OCS	3.944
C-O	[CH2]OC[N+](=O)[O-] + [O]CS	3.948
C-O	[O]COC[N+](=O)[O-] + [CH2]S	3.437
C-S	[CH2]OCOC[N+](=O)[O-] + [SH] (sulfanyl radical)	3.189
C-H	O=[N+]([O-])[CH]OCOCS + [H] (hydrogen atom)	4.104
C-H	O=[N+]([O-])CO[CH]OCS + [H] (hydrogen atom)	4.327
C-H	O=[N+]([O-])COCO[CH]S + [H] (hydrogen atom)	4.128
S-H	O=[N+]([O-])COCOC[S] + [H] (hydrogen atom)	3.782
C-N	O=[N+][O-] + [CH2]OCOCS	2.561

## CC(=O)CNC(=O)C(N)C1CCC1

bond	radicals formed	enthalpy of homolysis (eV)
C-C	[CH3] (methyl radical) + NC(C(=O)NC[C]=O)C1CCC1	3.726
C-C	C[C]=O (acetyl radical) + [CH2]NC(=O)C(N)C1CCC1	3.344
C-N	[CH2]C(C)=O + [NH]C(=O)C(N)C1CCC1	4.044
C-N	CC(=O)C[NH] + NC([C]=O)C1CCC1	4.291
C-C	CC(=O)CN[C]=O + N[CH]C1CCC1	3.591
C-N	CC(=O)CNC(=O)[CH]C1CCC1 + [NH2] (amino radical)	3.534
C-C	CC(=O)CNC(=O)[CH]N + [CH]1CCC1	3.220
C-H	[CH2]C(=O)CNC(=O)C(N)C1CCC1 + [H] (hydrogen atom)	4.173
C-H	CC(=O)[CH]NC(=O)C(N)C1CCC1 + [H] (hydrogen atom)	3.502
N-H	CC(=O)C[N]C(=O)C(N)C1CCC1 + [H] (hydrogen atom)	4.742
C-H	CC(=O)CNC(=O)[C](N)C1CCC1 + [H] (hydrogen atom)	3.685
N-H	CC(=O)CNC(=O)C([NH])C1CCC1 + [H] (hydrogen atom)	4.361
C-H	CC(=O)CNC(=O)C(N)[C]1CCC1 + [H] (hydrogen atom)	4.296
C-H	CC(=O)CNC(=O)C(N)C1[CH]CC1 + [H] (hydrogen atom)	4.354
C-H	CC(=O)CNC(=O)C(N)C1C[CH]C1 + [H] (hydrogen atom)	4.338

## CC(C)(C)[SiH2]OCO

bond	radicals formed	enthalpy of homolysis (eV)
C-C	[CH3] (methyl radical) + C[C](C)[SiH2]OCO	3.596
C-Si	C[C](C)C (tert-butyl radical) + OCO[SiH2]	3.622
O-Si	CC(C)(C)[SiH2] + [O]CO	4.955
C-O	CC(C)(C)[SiH2][O] + [CH2]O	4.295
C-O	[CH2]O[SiH2]C(C)(C)C + [OH] (hydroxyl radical)	4.256
C-H	[CH2]C(C)(C)[SiH2]OCO + [H] (hydrogen atom)	4.314
Si-H	CC(C)(C)[SiH]OCO + [H] (hydrogen atom)	4.065
C-H	CC(C)(C)[SiH2]O[CH]O + [H] (hydrogen atom)	4.135
O-H	CC(C)(C)[SiH2]OC[O] + [H] (hydrogen atom)	4.516

## C#CC1CC(CO)C(=O)O1

bond	radicals formed	enthalpy of homolysis (eV)
C-C	[C]#C + O=C1O[CH]CC1CO	5.228
C-C	C#CC1C[CH]C(=O)O1 + [CH2]O	3.661
C-O	C#CC1CC([CH2])C(=O)O1 + [OH] (hydroxyl radical)	4.186
C-H	[C]#CC1CC(CO)C(=O)O1 + [H] (hydrogen atom)	5.795
C-H	C#C[C]1CC(CO)C(=O)O1 + [H] (hydrogen atom)	3.752
C-H	C#CC1[CH]C(CO)C(=O)O1 + [H] (hydrogen atom)	4.372
C-H	C#CC1C[C](CO)C(=O)O1 + [H] (hydrogen atom)	4.081
C-H	C#CC1CC([CH]O)C(=O)O1 + [H] (hydrogen atom)	4.097
O-H	C#CC1CC(C[O])C(=O)O1 + [H] (hydrogen atom)	4.650